## Computed heats of reaction (isolated molecules, 298.15 K, machine-learned potential, ±0.7 kcal/mol)

reaction	type	ΔH (kcal/mol)
O=C1C=CC(=O)C(Br)=C1 + O → O=C1C=CC(O)(O)C(Br)=C1	hydration of the carbonyl group	-2.4
O=C1C=CC(=O)C(Br)=C1 + NO → O=C1C=CC(=NO)C(Br)=C1 + O	oxime formation	-15.5
O=C1C=CC(=O)C(C2CC2)=C1 + Br → O=C1CC(Br)C(=O)C=C1C1CC1	addition of hydrogen bromide to the C=C bond	-10.3
O=C1C=CC(=O)C(C2CC2)=C1 + C#N → N#CC1(O)C=CC(=O)C=C1C1CC1	addition of hydrogen cyanide to the carbonyl group	-4.4